# Calculated reaction enthalpies from bond strengths (gas phase, 298.15 K, bond dissociation enthalpies in kJ/mol, ±2 kJ/mol)

O=C=C(CO)c1ccncc1 + hydrogen chloride, Cl → O=C=C(CO)c1ccncc1Cl + hydrogen, [H][H]; broken C-H in O=C=C(CO)c1ccncc1 472.6, Cl-H in hydrogen chloride, Cl 431.1; formed C-Cl in O=C=C(CO)c1ccncc1Cl 404.7, H-H in hydrogen, [H][H] 435.4; ΔH 903.7 - 840.1 = 63.6 kJ/mol